Conformers, calculated (gas phase, atoms numbered as in the SMILES, hydrogens last, machine-learned potential, ±0.004 eV)

C=Cc1cc[nH]c1:

{"conformer": "1", "shape": "C1-C2-C3-C4 0°", "relative_energy_ev": 0.000}
{"conformer": "2", "shape": "C1-C2-C3-C4 -180°", "relative_energy_ev": 0.048}

C=Cc1ccc(C#Cc2nncnc2C(C)(C)C)cn1:

{"conformer": "1", "shape": "C1-C2-C3-C4 180°; N13-C14-C15-C16 -119°", "relative_energy_ev": 0.000}
{"conformer": "2", "shape": "C1-C2-C3-C4 6°; N13-C14-C15-C16 -119°", "relative_energy_ev": 0.030}
{"conformer": "3", "shape": "C1-C2-C3-C4 180°; N13-C14-C15-C16 -119°", "relative_energy_ev": 0.046}

C=Cc1ccc(/C(=N/OC(=C)O)NNC)cn1:

{"conformer": "1", "shape": "C1-C2-C3-C4 -180°; C5-C6-C7-N8 141°; C7-N8-O9-C10 -179°; N8-O9-C10-C11 178°; O9-C10-O12-H25 -1°; hydrogen bond O12-H···N8 1.85 Å", "relative_energy_ev": 0.000}
{"conformer": "2", "shape": "C1-C2-C3-C4 -8°; C5-C6-C7-N8 -38°; C7-N8-O9-C10 -179°; N8-O9-C10-C11 173°; O9-C10-O12-H25 4°; hydrogen bond O12-H···N8 1.86 Å", "relative_energy_ev": 0.028}
{"conformer": "3", "shape": "C1-C2-C3-C4 -4°; C5-C6-C7-N8 139°; C7-N8-O9-C10 -177°; N8-O9-C10-C11 166°; O9-C10-O12-H25 9°; hydrogen bond O12-H···N8 1.87 Å", "relative_energy_ev": 0.028}
{"conformer": "4", "shape": "C1-C2-C3-C4 -180°; C5-C6-C7-N8 -141°; C7-N8-O9-C10 179°; N8-O9-C10-C11 -179°; O9-C10-O12-H25 1°; hydrogen bond O12-H···N8 1.86 Å", "relative_energy_ev": 0.031}
{"conformer": "5", "shape": "C1-C2-C3-C4 7°; C5-C6-C7-N8 140°; C7-N8-O9-C10 -180°; N8-O9-C10-C11 180°; O9-C10-O12-H25 -1°; hydrogen bond O12-H···N8 1.86 Å", "relative_energy_ev": 0.060}

C=Cc1ccc(/C(=N\OC(=C)O)NNC)cn1:

{"conformer": "1", "shape": "C1-C2-C3-C4 6°; C5-C6-C7-N8 -135°; C7-N8-O9-C10 -179°; N8-O9-C10-C11 162°; O9-C10-O12-H25 13°; hydrogen bond O12-H···N8 1.89 Å", "relative_energy_ev": 0.000}
{"conformer": "2", "shape": "C1-C2-C3-C4 180°; C5-C6-C7-N8 -131°; C7-N8-O9-C10 179°; N8-O9-C10-C11 -177°; O9-C10-O12-H25 -3°; hydrogen bond O12-H···N8 1.85 Å", "relative_energy_ev": 0.045}
{"conformer": "3", "shape": "C1-C2-C3-C4 -179°; C5-C6-C7-N8 40°; C7-N8-O9-C10 -180°; N8-O9-C10-C11 176°; O9-C10-O12-H25 3°; hydrogen bond O12-H···N8 1.86 Å", "relative_energy_ev": 0.049}
{"conformer": "4", "shape": "C1-C2-C3-C4 -7°; C5-C6-C7-N8 -40°; C7-N8-O9-C10 179°; N8-O9-C10-C11 -178°; O9-C10-O12-H25 0°; hydrogen bond O12-H···N8 1.86 Å", "relative_energy_ev": 0.053}
{"conformer": "5", "shape": "C1-C2-C3-C4 -179°; C5-C6-C7-N8 -42°; C7-N8-O9-C10 -178°; N8-O9-C10-C11 -167°; O9-C10-O12-H25 -8°; hydrogen bond O12-H···N8 1.86 Å", "relative_energy_ev": 0.086}

C=Cc1ccc(C(=O)Nc2cccnn2)cc1C(F)F:

{"conformer": "1", "shape": "C1-C2-C3-C4 32°; C5-C6-C7-O8 -22°; C6-C7-N9-C10 179°; C7-N9-C10-C11 -7°; C16-C17-C18-F19 -10°", "relative_energy_ev": 0.000}
{"conformer": "2", "shape": "C1-C2-C3-C4 -28°; C5-C6-C7-O8 159°; C6-C7-N9-C10 179°; C7-N9-C10-C11 -4°; C16-C17-C18-F19 124°", "relative_energy_ev": 0.004}
{"conformer": "3", "shape": "C1-C2-C3-C4 27°; C5-C6-C7-O8 -20°; C6-C7-N9-C10 178°; C7-N9-C10-C11 -3°; C16-C17-C18-F19 117°", "relative_energy_ev": 0.020}
{"conformer": "4", "shape": "C1-C2-C3-C4 -142°; C5-C6-C7-O8 21°; C6-C7-N9-C10 -179°; C7-N9-C10-C11 5°; C16-C17-C18-F19 90°", "relative_energy_ev": 0.024}
{"conformer": "5", "shape": "C1-C2-C3-C4 -143°; C5-C6-C7-O8 -156°; C6-C7-N9-C10 -180°; C7-N9-C10-C11 5°; C16-C17-C18-F19 -27°", "relative_energy_ev": 0.036}

C=Cc1ccc(C(=O)Nc2ccn[nH]2)cc1:

{"conformer": "1", "shape": "C1-C2-C3-C4 -173°; C5-C6-C7-O8 158°; C6-C7-N9-C10 179°; C7-N9-C10-C11 180°; hydrogen bond N14-H···O8 2.07 Å", "relative_energy_ev": 0.000}
{"conformer": "2", "shape": "C1-C2-C3-C4 169°; C5-C6-C7-O8 22°; C6-C7-N9-C10 -180°; C7-N9-C10-C11 -180°; hydrogen bond N14-H···O8 2.07 Å", "relative_energy_ev": 0.001}
{"conformer": "3", "shape": "C1-C2-C3-C4 -180°; C5-C6-C7-O8 -179°; C6-C7-N9-C10 -180°; C7-N9-C10-C11 -1°", "relative_energy_ev": 0.236}
{"conformer": "4", "shape": "C1-C2-C3-C4 -171°; C5-C6-C7-O8 -144°; C6-C7-N9-C10 17°; C7-N9-C10-C11 -135°", "relative_energy_ev": 0.256}